Computed electron affinities of radicals (isolated molecules, 298.15 K, machine-learned potential, ±1.9 kJ/mol):

radical: anion, electron affinity (kJ/mol)
CN=C(C)[CH]C#N: CN=C(C)[CH-]C#N, 227.1
CN=C(C)[CH]C(=O)O: CN=C(C)[CH-]C(=O)O, 230.5
CN=C(C)CC([O])=O: CN=C(C)CC(=O)[O-], 356.5
CN=C(C)[CH]C(C)=O: CN=C(C)[CH-]C(C)=O, 227.3
[CH2]C(=O)CC(C)=NC: [CH2-]C(=O)CC(C)=NC, 204.7
CN=C(C)CC[O]: CN=C(C)CC[O-], 207.6